Acidities, calculated (isolated molecules, 298.15 K, ±2 kJ/mol)

NCC1CN(O)CCO1:

{"ion_formed": "NCC1CN([O-])CCO1", "atom": "O", "deprotonation_enthalpy_kj_per_mol": 1547.7}
{"ion_formed": "[NH-]CC1CN(O)CCO1", "atom": "N", "deprotonation_enthalpy_kj_per_mol": 1637.9}

C#CCC(N)CC(C)=O:

{"ion_formed": "C#CCC(N)[CH-]C(C)=O", "atom": "C", "deprotonation_enthalpy_kj_per_mol": 1506.4}
{"ion_formed": "C#CCC(N)CC([CH2-])=O", "atom": "C", "deprotonation_enthalpy_kj_per_mol": 1519.8}
{"ion_formed": "[C-]#CCC(N)CC(C)=O", "atom": "C", "deprotonation_enthalpy_kj_per_mol": 1551.7}
{"ion_formed": "C#CCC([NH-])CC(C)=O", "atom": "N", "deprotonation_enthalpy_kj_per_mol": 1595.8}